Computed reaction thermochemistry (gas phase, 298.15 K, ±3 kJ/mol)

| reaction | heat of reaction (kJ/mol) |
| --- | --- |
| O=[N+]([O-])c1ccc(-c2ccc[nH]2)cc1 + ClCl (chlorine) = O=[N+]([O-])c1ccc(-c2ccc[nH]2)c(Cl)c1 + Cl (hydrogen chloride) | -114 |
| O=[N+]([O-])c1ccc(-c2ccc[nH]2)cc1 + 3 [H][H] (hydrogen) = Nc1ccc(-c2ccc[nH]2)cc1 + 2 O (water) | -455 |
| O=[N+]([O-])c1ccc(-c2ccc[nH]2)cc1 + ClCl (chlorine) = O=[N+]([O-])c1ccc(-c2cc(Cl)c[nH]2)cc1 + Cl (hydrogen chloride) | -111 |
| O=[N+]([O-])c1ccc(-c2ccc[nH]2)cc1 + O[N+](=O)[O-] (nitric acid) = O=[N+]([O-])c1ccc(-c2[nH]ccc2[N+](=O)[O-])cc1 + O (water) | -115 |
| NCOC(=O)C(N)C(F)(F)F + ClCl (chlorine) = NCOC(=O)C(N)(Cl)C(F)(F)F + Cl (hydrogen chloride) | -117 |
| NCOC(=O)C(N)C(F)(F)F + O (water) = NC(C(=O)O)C(F)(F)F + NCO | 21 |
| NCOC(=O)C(N)C(F)(F)F + C (methane) = CC(N)C(F)(F)F + NCOC=O | 15 |
| NCOC(=O)C(N)C(F)(F)F + ClCl (chlorine) = NC(Cl)OC(=O)C(N)C(F)(F)F + Cl (hydrogen chloride) | -120 |